## Conformers, computed (gas phase, atoms numbered as in the SMILES, hydrogens last, ±0.4 kJ/mol)

### CC(=O)CC(=N)OCc1ccc(C(F)(F)F)cc1

| conformer | shape | ΔE (kJ/mol) |
| --- | --- | --- |
| 1 | C1-C2-C4-C5 55°; C2-C4-C5-N6 81°; C4-C5-O7-C8 171°; C5-O7-C8-C9 -84°; O7-C8-C9-C10 100° | 0.00 |
| 2 | C1-C2-C4-C5 -178°; C2-C4-C5-N6 -2°; C4-C5-O7-C8 180°; C5-O7-C8-C9 178°; O7-C8-C9-C10 133°; hydrogen bond N6-H···O3 2.04 Å | 2.96 |
| 3 | C1-C2-C4-C5 -180°; C2-C4-C5-N6 0°; C4-C5-O7-C8 -180°; C5-O7-C8-C9 -180°; O7-C8-C9-C10 -90°; hydrogen bond N6-H···O3 2.04 Å | 3.18 |
| 4 | C1-C2-C4-C5 -180°; C2-C4-C5-N6 0°; C4-C5-O7-C8 -180°; C5-O7-C8-C9 180°; O7-C8-C9-C10 -90°; hydrogen bond N6-H···O3 2.04 Å | 3.20 |
| 5 | C1-C2-C4-C5 170°; C2-C4-C5-N6 110°; C4-C5-O7-C8 171°; C5-O7-C8-C9 -160°; O7-C8-C9-C10 52° | 3.94 |

### O=C(CC1CC1)Nc1ccccc1

| conformer | shape | ΔE (kJ/mol) |
| --- | --- | --- |
| 1 | O1-C2-C3-C4 160°; C2-C3-C4-C5 154°; O1-C2-N7-C8 1°; C2-N7-C8-C9 178° | 0.00 |
| 2 | O1-C2-C3-C4 -55°; C2-C3-C4-C5 -88°; O1-C2-N7-C8 -2°; C2-N7-C8-C9 -176° | 5.40 |
| 3 | O1-C2-C3-C4 64°; C2-C3-C4-C5 157°; O1-C2-N7-C8 0°; C2-N7-C8-C9 -178° | 5.41 |
| 4 | O1-C2-C3-C4 93°; C2-C3-C4-C5 -146°; O1-C2-N7-C8 -3°; C2-N7-C8-C9 -174° | 6.33 |
| 5 | O1-C2-C3-C4 79°; C2-C3-C4-C5 31°; O1-C2-N7-C8 -2°; C2-N7-C8-C9 -170° | 6.94 |

### [SiH3]/C=C/C=C/Cc1ccccc1

| conformer | shape | ΔE (kJ/mol) |
| --- | --- | --- |
| 1 | C2-C3-C4-C5 -180°; C4-C5-C6-C7 0°; C5-C6-C7-C8 90° | 0.00 |
| 2 | C2-C3-C4-C5 180°; C4-C5-C6-C7 -121°; C5-C6-C7-C8 54° | 0.74 |
| 3 | C2-C3-C4-C5 -180°; C4-C5-C6-C7 -121°; C5-C6-C7-C8 -106° | 1.05 |
| 4 | C2-C3-C4-C5 -34°; C4-C5-C6-C7 -3°; C5-C6-C7-C8 91° | 13.13 |

### [SiH3]/C=C/C=C\Cc1ccccc1

| conformer | shape | ΔE (kJ/mol) |
| --- | --- | --- |
| 1 | C2-C3-C4-C5 180°; C4-C5-C6-C7 -114°; C5-C6-C7-C8 64° | 0.00 |
| 2 | C2-C3-C4-C5 -179°; C4-C5-C6-C7 117°; C5-C6-C7-C8 119° | 0.01 |
| 3 | C2-C3-C4-C5 -180°; C4-C5-C6-C7 -118°; C5-C6-C7-C8 -115° | 0.02 |
| 4 | C2-C3-C4-C5 -178°; C4-C5-C6-C7 -77°; C5-C6-C7-C8 133° | 5.27 |
| 5 | C2-C3-C4-C5 -179°; C4-C5-C6-C7 80°; C5-C6-C7-C8 42° | 5.48 |

### [SiH3]/C=C\C=C/Cc1ccccc1

| conformer | shape | ΔE (kJ/mol) |
| --- | --- | --- |
| 1 | C2-C3-C4-C5 -180°; C4-C5-C6-C7 -113°; C5-C6-C7-C8 54° | 0.00 |
| 2 | C2-C3-C4-C5 -178°; C4-C5-C6-C7 -115°; C5-C6-C7-C8 55° | 0.08 |
| 3 | C2-C3-C4-C5 -178°; C4-C5-C6-C7 -116°; C5-C6-C7-C8 74° | 0.69 |
| 4 | C2-C3-C4-C5 -180°; C4-C5-C6-C7 116°; C5-C6-C7-C8 -75° | 0.69 |

### O=S(=O)(O)O/C=C/CBr

| conformer | shape | ΔE (kJ/mol) |
| --- | --- | --- |
| 1 | O1-S2-O4-H10 164°; O1-S2-O5-C6 38°; S2-O5-C6-C7 158°; C6-C7-C8-Br9 115° | 0.00 |
| 2 | O1-S2-O4-H10 -28°; O1-S2-O5-C6 -171°; S2-O5-C6-C7 -154°; C6-C7-C8-Br9 112° | 0.69 |
| 3 | O1-S2-O4-H10 -30°; O1-S2-O5-C6 -180°; S2-O5-C6-C7 -8°; C6-C7-C8-Br9 113° | 6.21 |
| 4 | O1-S2-O4-H10 -165°; O1-S2-O5-C6 84°; S2-O5-C6-C7 -151°; C6-C7-C8-Br9 112° | 6.81 |
| 5 | O1-S2-O4-H10 160°; O1-S2-O5-C6 167°; S2-O5-C6-C7 41°; C6-C7-C8-Br9 109° | 7.96 |

14
O=S(=O)(O)O/C=C/CBr conformer 1, 0.00 kJ/mol
O -0.069 1.680 2.289
S 0.810 0.580 2.219
O 1.232 -0.157 3.344
O 2.068 1.095 1.428
O 0.220 -0.502 1.227
C -0.433 -0.048 0.084
C -0.547 -0.857 -0.960
C -1.288 -0.440 -2.172
Br -0.071 -0.298 -3.699
H 2.795 0.474 1.559
H -0.840 0.950 0.156
H -0.099 -1.841 -0.937
H -1.749 0.535 -2.062
H -2.029 -1.171 -2.477

14
O=S(=O)(O)O/C=C/CBr conformer 2, 0.69 kJ/mol
O -0.091 -0.270 -3.547
S -0.088 -0.867 -2.270
O 0.755 -1.937 -1.907
O -1.547 -1.338 -1.915
O 0.121 0.333 -1.262
C 0.363 0.027 0.075
C 0.031 0.905 1.011
C 0.330 0.645 2.438
Br 1.683 1.897 3.094
H -2.177 -0.772 -2.378
H 0.860 -0.918 0.244
H -0.444 1.837 0.739
H 0.734 -0.348 2.602
H -0.531 0.807 3.077

14
O=S(=O)(O)O/C=C/CBr conformer 3, 6.21 kJ/mol
O -1.902 -1.790 2.364
S -1.108 -0.795 1.758
O -0.081 -0.104 2.430
O -2.039 0.316 1.147
O -0.534 -1.495 0.460
C 0.317 -0.848 -0.428
C 0.661 0.435 -0.435
C 1.582 0.941 -1.480
Br 0.650 2.187 -2.668
H -2.877 -0.086 0.884
H 0.665 -1.563 -1.156
H 0.296 1.134 0.302
H 2.402 1.516 -1.063
H 1.967 0.152 -2.116

14
O=S(=O)(O)O/C=C/CBr conformer 4, 6.81 kJ/mol
O -2.398 -0.635 -1.667
S -1.534 0.476 -1.710
O -0.502 0.584 -2.677
O -2.431 1.752 -1.739
O -0.896 0.709 -0.273
C 0.227 -0.056 0.031
C 0.469 -0.384 1.293
C 1.690 -1.134 1.665
Br 2.891 -0.006 2.723
H -1.896 2.509 -2.009
H 0.864 -0.291 -0.810
H -0.220 -0.088 2.072
H 1.476 -1.984 2.302
H 2.262 -1.450 0.799